## Tautomeric equilibria, computed (gas phase, 298.15 K, from a machine-learned potential, ±0.3 kcal/mol)

tautomer A	tautomer B	ΔH (A to B) (kcal/mol)	ΔG (A to B) (kcal/mol)
[O-][N+](O)=CCF	O=[N+]([O-])CCF	-12.9	-12.6
C#CC=CS	C#CCC=S	6.9	6.5
[N-]=[N+]=NC=C(O)CS	[N-]=[N+]=NCC(=O)CS	-4.5	-4.6
[N-]=[N+]=NCC(O)=CS	[N-]=[N+]=NCC(=O)CS	-5.3	-5.7
[N-]=[N+]=NCC(O)C=S	[N-]=[N+]=NCC(=O)CS	-11.4	-11.8
OC(O)=CC(O)Cl	O=C(O)CC(O)Cl	-23.2	-22.9